Calculated enthalpies of isomers (gas phase, 298.15 K)

**C8H13NO3 (±0.2 kcal/mol)**

isomer	relative enthalpy (kcal/mol)
CC(=O)CC/C(CC(C)=O)=N/O	0.0
CC(=O)CC/C(CC(C)=O)=N\O	0.7

**C2H6N6O (±0.4 kcal/mol)**

isomer	relative enthalpy (kcal/mol)
NNc1nnnn1CO	0.0
N[C@H](NO)c1nn[nH]n1	9.8
ONCNc1nnn[nH]1	12.0

**C6H11Br2NO (±0.2 kcal/mol)**

isomer	relative enthalpy (kcal/mol)
C[C@]1(Br)CCC[C@](N)(Br)O1	0.0
C[C@]1(Br)CCC[C@@](N)(Br)O1	0.3